Relaxed molecules, computed positions (Å). Atoms in the order of the SMILES, hydrogens last

CN(C)c1cc(CN)n[nH]1

atom x y z
C1 -2.002 -1.823 -0.689
N2 -1.922 -0.392 -0.464
C3 -2.485 0.373 -1.566
C4 -0.662 0.021 -0.046
C5 0.476 -0.690 0.276
C6 1.407 0.291 0.698
C7 2.826 0.074 1.144
N8 3.516 1.247 1.654
N9 0.897 1.510 0.639
N10 -0.367 1.325 0.173
H11 -3.034 -2.083 -0.914
H12 -1.364 -2.152 -1.519
H13 -1.702 -2.350 0.214
H14 -2.521 1.432 -1.322
H15 -1.910 0.248 -2.493
H16 -3.505 0.038 -1.738
H17 0.624 -1.753 0.211
H18 3.400 -0.324 0.305
H19 2.841 -0.699 1.913
H20 3.469 1.982 0.960
H21 3.004 1.611 2.447
H22 -0.984 2.112 0.120

C=C[C@@H](N/C=C/S)C(F)(F)F

atom x y z
C1 1.297 1.704 0.578
C2 0.394 1.567 -0.387
C3 -0.654 0.479 -0.412
N4 -0.640 -0.436 0.694
C5 0.273 -1.467 0.768
C6 1.156 -1.828 -0.176
S7 2.253 -3.174 0.117
C8 -2.049 1.083 -0.494
F9 -2.974 0.159 -0.745
F10 -2.384 1.685 0.654
F11 -2.121 1.998 -1.465
H12 1.338 1.023 1.416
H13 2.031 2.495 0.539
H14 0.385 2.247 -1.229
H15 -0.545 -0.101 -1.332
H16 -0.953 -0.061 1.573
H17 0.217 -2.034 1.687
H18 1.288 -1.264 -1.088
H19 1.684 -4.073 -0.699

NC(=O)CC(=O)/C=C(\O)CC(=O)O

atom x y z
N1 -1.926 -3.172 1.461
C2 -0.901 -2.651 2.173
O3 -0.194 -3.300 2.917
C4 -0.718 -1.141 2.039
C5 -0.699 -0.628 0.620
O6 -1.657 -0.870 -0.135
C7 0.432 0.144 0.183
C8 0.472 0.653 -1.080
O9 -0.486 0.462 -1.967
C10 1.598 1.483 -1.599
C11 1.213 2.942 -1.689
O12 0.276 3.454 -1.144
O13 2.096 3.619 -2.448
H14 -2.346 -2.622 0.730
H15 -2.024 -4.171 1.459
H16 -1.564 -0.663 2.538
H17 0.191 -0.880 2.570
H18 1.248 0.337 0.860
H19 -1.182 -0.078 -1.509
H20 1.888 1.135 -2.589
H21 2.467 1.407 -0.948
H22 1.811 4.541 -2.440

CN(/C=C\P(C)C)CC1CCC1

atom x y z
C1 -1.842 0.933 -0.015
N2 -1.315 -0.369 -0.350
C3 -0.522 -1.055 0.527
C4 -0.124 -0.779 1.792
P5 -0.329 0.686 2.826
C6 1.423 0.905 3.346
C7 -0.944 -0.121 4.362
C8 -1.146 -0.645 -1.767
C9 -0.039 0.161 -2.414
C10 0.336 -0.144 -3.882
C11 1.813 0.104 -3.500
C12 1.425 -0.149 -2.027
H13 -1.066 1.698 0.072
H14 -2.360 0.888 0.940
H15 -2.547 1.228 -0.791
H16 -0.200 -2.005 0.112
H17 0.444 -1.585 2.251
H18 1.856 -0.034 3.697
H19 2.009 1.269 2.503
H20 1.476 1.642 4.147
H21 -1.977 -0.434 4.223
H22 -0.907 0.590 5.187
H23 -0.343 -0.996 4.619
H24 -0.932 -1.709 -1.882
H25 -2.097 -0.446 -2.270
H26 -0.235 1.230 -2.298
H27 -0.106 0.469 -4.665
H28 0.161 -1.196 -4.111
H29 2.569 -0.537 -3.947
H30 2.089 1.145 -3.661
H31 1.893 0.455 -1.252
H32 1.535 -1.203 -1.769

O=CCC(=O)OCC(F)F

atom x y z
O1 2.057 -0.050 -1.175
C2 1.444 -0.817 -1.871
C3 -0.061 -0.958 -1.844
C4 -0.641 -0.037 -0.810
O5 -1.038 1.076 -1.019
O6 -0.614 -0.618 0.405
C7 -0.992 0.229 1.490
C8 0.189 1.067 1.916
F9 1.149 0.271 2.445
F10 -0.227 1.910 2.896
H11 1.963 -1.474 -2.589
H12 -0.453 -0.698 -2.827
H13 -0.309 -1.999 -1.633
H14 -1.279 -0.426 2.307
H15 -1.814 0.878 1.202
H16 0.629 1.647 1.108

FC(F)/C=C\[C@@H]1CO1

atom x y z
F1 2.399 -1.914 -0.082
C2 1.131 -1.480 0.178
F3 0.627 -2.318 1.130
C4 1.209 -0.099 0.729
C5 0.491 0.957 0.346
C6 -0.578 1.027 -0.673
C7 -1.950 0.605 -0.366
O8 -1.107 -0.179 -1.213
H9 0.536 -1.588 -0.720
H10 1.944 0.016 1.516
H11 0.691 1.905 0.831
H12 -0.461 1.820 -1.406
H13 -2.153 0.165 0.601
H14 -2.779 1.085 -0.870